# Calculated conformers (isolated molecules, atoms numbered as in the SMILES, hydrogens last, from a machine-learned potential, ±0.1 kcal/mol)

## C=C(C)/C=N\OC(=O)CC(C)(C)C

conformer: shape | energy above the lowest (kcal/mol)
1: C1-C2-C4-N5 178°; C4-N5-O6-C7 177°; N5-O6-C7-O8 1°; O6-C7-C9-C10 101°; C7-C9-C10-C11 -57° | 0.00
2: C1-C2-C4-N5 -178°; C4-N5-O6-C7 -180°; N5-O6-C7-O8 -180°; O6-C7-C9-C10 -179°; C7-C9-C10-C11 -180° | 0.27
3: C1-C2-C4-N5 -180°; C4-N5-O6-C7 180°; N5-O6-C7-O8 0°; O6-C7-C9-C10 -180°; C7-C9-C10-C11 -61° | 0.58

## Nc1ccc(/C=C/[C@H]2C[C@@H]2CCl)cc1

1: H15-N1-C2-C3 27°; C4-C5-C6-C7 6°; C6-C7-C8-C9 22°; C9-C10-C11-Cl12 -151° | 0.00
2: H15-N1-C2-C3 26°; C4-C5-C6-C7 -171°; C6-C7-C8-C9 22°; C9-C10-C11-Cl12 81° | 0.25
3: H15-N1-C2-C3 -155°; C4-C5-C6-C7 -175°; C6-C7-C8-C9 -98°; C9-C10-C11-Cl12 -153° | 0.33
4: H15-N1-C2-C3 -157°; C4-C5-C6-C7 11°; C6-C7-C8-C9 -89°; C9-C10-C11-Cl12 82° | 0.55
5: H15-N1-C2-C3 28°; C4-C5-C6-C7 -10°; C6-C7-C8-C9 -93°; C9-C10-C11-Cl12 -36° | 1.32

## Nc1ccc(/C=C\[C@H]2C[C@H]2CCl)cc1

1: H15-N1-C2-C3 -28°; C4-C5-C6-C7 36°; C6-C7-C8-C9 169°; C9-C10-C11-Cl12 153° | 0.00
2: H15-N1-C2-C3 -157°; C4-C5-C6-C7 -147°; C6-C7-C8-C9 169°; C9-C10-C11-Cl12 -84° | 0.42
3: H15-N1-C2-C3 157°; C4-C5-C6-C7 -149°; C6-C7-C8-C9 46°; C9-C10-C11-Cl12 155° | 0.61
4: H15-N1-C2-C3 157°; C4-C5-C6-C7 -34°; C6-C7-C8-C9 -129°; C9-C10-C11-Cl12 -78° | 0.62

## Nc1ccc(/C=C\[C@H]2C[C@@H]2CCl)cc1

1: H15-N1-C2-C3 26°; C4-C5-C6-C7 40°; C6-C7-C8-C9 157°; C9-C10-C11-Cl12 -151° | 0.00
2: H15-N1-C2-C3 156°; C4-C5-C6-C7 -143°; C6-C7-C8-C9 158°; C9-C10-C11-Cl12 -151° | 0.08
3: H15-N1-C2-C3 -156°; C4-C5-C6-C7 -36°; C6-C7-C8-C9 -120°; C9-C10-C11-Cl12 -41° | 1.67
4: H15-N1-C2-C3 26°; C4-C5-C6-C7 -150°; C6-C7-C8-C9 47°; C9-C10-C11-Cl12 -152° | 1.86
5: H15-N1-C2-C3 157°; C4-C5-C6-C7 -149°; C6-C7-C8-C9 47°; C9-C10-C11-Cl12 81° | 2.11

## CN(C)[C@]1(CCO)CCCS1

1: C1-N2-C4-C5 171°; N2-C4-C5-C6 -57°; C4-C5-C6-O7 65°; C5-C6-O7-H22 -50°; hydrogen bond O7-H···N2 2.00 Å | 0.00
2: C1-N2-C4-C5 -171°; N2-C4-C5-C6 59°; C4-C5-C6-O7 -67°; C5-C6-O7-H22 50°; hydrogen bond O7-H···N2 2.01 Å | 1.00
3: C1-N2-C4-C5 -60°; N2-C4-C5-C6 -54°; C4-C5-C6-O7 -174°; C5-C6-O7-H22 -177° | 1.92
4: C1-N2-C4-C5 174°; N2-C4-C5-C6 -54°; C4-C5-C6-O7 -179°; C5-C6-O7-H22 59° | 2.03
5: C1-N2-C4-C5 175°; N2-C4-C5-C6 -48°; C4-C5-C6-O7 -171°; C5-C6-O7-H22 -176° | 2.72

## O=C(O)[C@H]1C[C@H](Cl)OC1=O

1: O1-C2-O3-H11 -170°; O1-C2-C4-C5 27°; hydrogen bond O3-H···O10 1.88 Å | 0.00
2: O1-C2-O3-H11 -3°; O1-C2-C4-C5 -27° | 0.34
3: O1-C2-O3-H11 3°; O1-C2-C4-C5 127° | 1.36
4: O1-C2-O3-H11 -2°; O1-C2-C4-C5 -24° | 2.15